## Electron affinities of radicals (calculated, gas phase, 298.15 K, ±2 kJ/mol)

radical,anion,electron affinity (kJ/mol)
N#C[CH]C1CCCC1=O,N#C[CH-]C1CCCC1=O,165
N#CC[C]1CCCC1=O,N#CC[C-]1CCCC1=O,211
N#CCC1CC[CH]C1=O,N#CCC1CC[CH-]C1=O,214
CP(C)[CH]C(=O)SCC(C)(C)C,CP(C)[CH-]C(=O)SCC(C)(C)C,229
CC1CCC[C](C#N)O1,CC1CCC[C-](C#N)O1,111